**Enthalpies of isomers, calculated (isolated molecules, 298.15 K, ±0.2 kcal/mol)**

C4H4N4O2S

isomer: relative enthalpy (kcal/mol)
- CC(=O)/C(=N\O)c1nnns1: 8.1
- CC(=O)/C(=N/O)c1nnns1: 0.0

C5H9O2PS

- C#CCC[P@@H]S(C)(=O)=O: 52.1
- CSC(=O)C(=O)P(C)C: 2.8
- CP(C)C(=O)CC(=O)S: 0.0

C11H12O

- C#CC/C(=C/C=C)C(=O)CC=C: 2.3
- C#CC/C(=C\C=C)C(=O)CC=C: 0.0

C16H31N4OP

- CN[C@@]1(CO)CC[C@](C)(P(C)C)CC[C@@H]1CCc1ncn[nH]1: 4.8
- CN[C@@]1(CO)CC[C@@](C)(P(C)C)CC[C@@H]1CCc1ncn[nH]1: 1.7
- CN[C@@]1(CO)CC[C@@](C)(P(C)C)CC[C@H]1CCc1ncn[nH]1: 0.7
- CN[C@@]1(CO)CC[C@](C)(P(C)C)CC[C@H]1CCc1ncn[nH]1: 0.0

C13H14

- C=C/C=C\C=C/Cc1ccccc1: 2.9
- C=C/C=C\C=C\Cc1ccccc1: 1.3
- C=C/C=C/C=C\Cc1ccccc1: 1.2
- C=C/C=C/C=C/Cc1ccccc1: 0.0

C9H7N3O

- C(=N/c1cncnc1)/c1ccoc1: 2.0
- C(=N\c1cncnc1)/c1ccoc1: 0.0